Calculated reaction thermochemistry (gas phase, 298.15 K, from a machine-learned potential, ±3 kJ/mol)

reaction: ΔH (kJ/mol)
OCNC1NCCO1 ⇌ O=CNC1NCCO1 + hydrogen, [H][H]: 24.0
OCNC1NCCO1 + chlorine, ClCl ⇌ OC(Cl)NC1NCCO1 + hydrogen chloride, Cl: -137.5
OCNC1NCCO1 + chlorine, ClCl ⇌ OCNC1NC(Cl)CO1 + hydrogen chloride, Cl: -146.5
OCNCc1cnno1 ⇌ O=CNCc1cnno1 + hydrogen, [H][H]: 8.5
OCNCc1cnno1 + nitric acid, O[N+](=O)[O-] ⇌ O=[N+]([O-])c1nnoc1CNCO + water, O: -98.7
OCNCc1cnno1 + chlorine, ClCl ⇌ OC(Cl)NCc1cnno1 + hydrogen chloride, Cl: -145.4
OCNCc1cnno1 + chlorine, ClCl ⇌ OCNCc1onnc1Cl + hydrogen chloride, Cl: -103.8
OCNCc1cnno1 + chlorine, ClCl ⇌ OCNC(Cl)c1cnno1 + hydrogen chloride, Cl: -128.9
OCNCc1cnno1 + methane, C ⇌ CNCO + Cc1cnno1: 10.2
OCNNc1c[nH]nc1C(F)(F)F ⇌ O=CNNc1c[nH]nc1C(F)(F)F + hydrogen, [H][H]: 26.6
OCNNc1c[nH]nc1C(F)(F)F + chlorine, ClCl ⇌ OC(Cl)NNc1c[nH]nc1C(F)(F)F + hydrogen chloride, Cl: -143.1
OCNNc1c[nH]nc1C(F)(F)F + methane, C ⇌ Cc1n[nH]cc1NNCO + fluoroform, FC(F)F: 10.4
OCNNc1c[nH]nc1C(F)(F)F + nitric acid, O[N+](=O)[O-] ⇌ O=[N+]([O-])c1[nH]nc(C(F)(F)F)c1NNCO + water, O: -111.7
OCNNc1c[nH]nc1C(F)(F)F + chlorine, ClCl ⇌ OCNNc1c(C(F)(F)F)n[nH]c1Cl + hydrogen chloride, Cl: -100.3
OCNc1cnco1 + chlorine, ClCl ⇌ OCNc1cnc(Cl)o1 + hydrogen chloride, Cl: -104.1
OCNc1cnco1 ⇌ O=CNc1cnco1 + hydrogen, [H][H]: 22.3
OCNc1cnco1 + chlorine, ClCl ⇌ OCNc1ocnc1Cl + hydrogen chloride, Cl: -113.0
OCNc1cnco1 + chlorine, ClCl ⇌ OC(Cl)Nc1cnco1 + hydrogen chloride, Cl: -131.6
OCNc1cnco1 + nitric acid, O[N+](=O)[O-] ⇌ O=[N+]([O-])c1ncc(NCO)o1 + water, O: -86.5
OCNc1cnco1 + nitric acid, O[N+](=O)[O-] ⇌ O=[N+]([O-])c1ncoc1NCO + water, O: -128.3
OCOB(O)c1cnc2onnc2c1 + nitric acid, O[N+](=O)[O-] ⇌ O=[N+]([O-])c1c(B(O)OCO)cnc2onnc12 + water, O: -84.2
OCOB(O)c1cnc2onnc2c1 + chlorine, ClCl ⇌ OCOB(O)c1cnc2onnc2c1Cl + hydrogen chloride, Cl: -107.1
OCOB(O)c1cnc2onnc2c1 + chlorine, ClCl ⇌ OB(OC(O)Cl)c1cnc2onnc2c1 + hydrogen chloride, Cl: -131.4
OCOB(O)c1cnc2onnc2c1 ⇌ O=COB(O)c1cnc2onnc2c1 + hydrogen, [H][H]: 28.3
OCOB(O)c1cnc2onnc2c1 + chlorine, ClCl ⇌ OCOB(O)c1cc2nnoc2nc1Cl + hydrogen chloride, Cl: -116.4
OCOB(O)c1cnc2onnc2c1 + nitric acid, O[N+](=O)[O-] ⇌ O=[N+]([O-])c1nc2onnc2cc1B(O)OCO + water, O: -100.7
OCOCN(CNO)c1nnsn1 + chlorine, ClCl ⇌ OCOC(Cl)N(CNO)c1nnsn1 + hydrogen chloride, Cl: -105.0
OCOCN(CNO)c1nnsn1 + chlorine, ClCl ⇌ ONCN(COC(O)Cl)c1nnsn1 + hydrogen chloride, Cl: -135.0
OCOCN(CNO)c1nnsn1 ⇌ O=COCN(CNO)c1nnsn1 + hydrogen, [H][H]: 28.7
OCOCc1cccc2nnccc12 + nitric acid, O[N+](=O)[O-] ⇌ O=[N+]([O-])c1cc(COCO)c2ccnnc2c1 + water, O: -118.5
OCOCc1cccc2nnccc12 + chlorine, ClCl ⇌ OCOCc1ccc(Cl)c2nnccc12 + hydrogen chloride, Cl: -110.4
OCOCc1cccc2nnccc12 + chlorine, ClCl ⇌ OC(Cl)OCc1cccc2nnccc12 + hydrogen chloride, Cl: -142.0
OCOCc1cccc2nnccc12 + chlorine, ClCl ⇌ OCOCc1cccc2nncc(Cl)c12 + hydrogen chloride, Cl: -100.7
OCOCc1cccc2nnccc12 ⇌ O=COCc1cccc2nnccc12 + hydrogen, [H][H]: 17.5
OCOCc1cccc2nnccc12 + chlorine, ClCl ⇌ OCOC(Cl)c1cccc2nnccc12 + hydrogen chloride, Cl: -132.2
OCOCc1cccc2nnccc12 + methane, C ⇌ COCO + Cc1cccc2nnccc12: 18.7
OCOCc1cccc2nnccc12 + nitric acid, O[N+](=O)[O-] ⇌ O=[N+]([O-])c1ccc2nnccc2c1COCO + water, O: -106.5
OCOc1ccccc1C(F)F + nitric acid, O[N+](=O)[O-] ⇌ O=[N+]([O-])c1cccc(C(F)F)c1OCO + water, O: -100.3
OCOc1ccccc1C(F)F + chlorine, ClCl ⇌ OCOc1c(Cl)cccc1C(F)F + hydrogen chloride, Cl: -110.3
OCOc1ccccc1C(F)F ⇌ O=COc1ccccc1C(F)F + hydrogen, [H][H]: 36.9
OCOc1ccccc1C(F)F + methane, C ⇌ Cc1ccccc1OCO + FCF: 22.4
OCOc1ccccc1C(F)F + chlorine, ClCl ⇌ OCOc1ccc(Cl)cc1C(F)F + hydrogen chloride, Cl: -119.1
OCOc1ccccc1C(F)F + chlorine, ClCl ⇌ OCOc1ccccc1C(F)(F)Cl + hydrogen chloride, Cl: -118.1
OCOc1ccccc1C(F)F + chlorine, ClCl ⇌ OC(Cl)Oc1ccccc1C(F)F + hydrogen chloride, Cl: -130.1
OCOc1ccccc1C(F)F + nitric acid, O[N+](=O)[O-] ⇌ O=[N+]([O-])c1ccc(OCO)c(C(F)F)c1 + water, O: -125.9